Conformers (calculated, isolated molecules, atoms numbered as in the SMILES, hydrogens last, from a machine-learned potential, ±0.4 kJ/mol)

C=C(/C=N\O)CN(C)c1cc(F)nc(C(=C)C(=O)O)n1

conformer	shape	relative energy (kJ/mol)
1	C1-C2-C3-N4 176°; C3-N4-O5-H24 177°; C1-C2-C6-N7 -1°; C2-C6-N7-C8 -92°; C6-N7-C9-C10 177°; hydrogen bond O19-H···N20 1.70 Å	0.00
2	C1-C2-C3-N4 178°; C3-N4-O5-H24 -179°; C1-C2-C6-N7 2°; C2-C6-N7-C8 94°; C6-N7-C9-C10 8°; hydrogen bond O19-H···N13 1.72 Å	2.76
3	C1-C2-C3-N4 -9°; C3-N4-O5-H24 -179°; C1-C2-C6-N7 118°; C2-C6-N7-C8 -71°; C6-N7-C9-C10 176°	25.37

COC[P@](C)[C@]12CCCO[C@@H]1CCCS2

conformer	shape	relative energy (kJ/mol)
1	C1-O2-C3-P4 175°; O2-C3-P4-C5 37°; C3-P4-C6-C7 78°; P4 on C6 axial; S15 on C6 equatorial; C12 on C11 equatorial; P4 on C6 axial; C7 on C6 equatorial; O10 on C11 equatorial	0.00
2	C1-O2-C3-P4 -83°; O2-C3-P4-C5 -80°; C3-P4-C6-C7 72°; P4 on C6 axial; S15 on C6 equatorial; C12 on C11 equatorial; P4 on C6 axial; C7 on C6 equatorial; O10 on C11 equatorial	3.26
3	C1-O2-C3-P4 -176°; O2-C3-P4-C5 -72°; C3-P4-C6-C7 76°; P4 on C6 axial; S15 on C6 equatorial; C12 on C11 equatorial; P4 on C6 axial; C7 on C6 equatorial; O10 on C11 equatorial	4.73
4	C1-O2-C3-P4 -168°; O2-C3-P4-C5 -163°; C3-P4-C6-C7 77°; P4 on C6 axial; S15 on C6 equatorial; C12 on C11 equatorial; P4 on C6 axial; C7 on C6 equatorial; O10 on C11 equatorial	6.36
5	C1-O2-C3-P4 58°; O2-C3-P4-C5 173°; C3-P4-C6-C7 31°; P4 on C6 axial; S15 on C6 equatorial; C12 on C11 equatorial; P4 on C6 axial; C7 on C6 equatorial; O10 on C11 equatorial	12.43

COC[P@](C)[C@@]12CCCO[C@H]1CCCS2

conformer	shape	relative energy (kJ/mol)
1	C1-O2-C3-P4 -179°; O2-C3-P4-C5 39°; C3-P4-C6-C7 36°; P4 on C6 axial; S15 on C6 equatorial; C12 on C11 equatorial; P4 on C6 axial; C7 on C6 equatorial; O10 on C11 equatorial	0.00
2	C1-O2-C3-P4 -79°; O2-C3-P4-C5 -77°; C3-P4-C6-C7 32°; P4 on C6 axial; S15 on C6 equatorial; C12 on C11 equatorial; P4 on C6 axial; C7 on C6 equatorial; O10 on C11 equatorial	6.67
3	C1-O2-C3-P4 -179°; O2-C3-P4-C5 -73°; C3-P4-C6-C7 31°; P4 on C6 axial; S15 on C6 equatorial; C12 on C11 equatorial; P4 on C6 axial; C7 on C6 equatorial; O10 on C11 equatorial	8.65
4	C1-O2-C3-P4 172°; O2-C3-P4-C5 -175°; C3-P4-C6-C7 146°; P4 on C6 axial; S15 on C6 equatorial; C12 on C11 equatorial; P4 on C6 axial; C7 on C6 equatorial; O10 on C11 equatorial	9.37
5	C1-O2-C3-P4 176°; O2-C3-P4-C5 178°; C3-P4-C6-C7 22°; P4 on C6 axial; S15 on C6 equatorial; C12 on C11 equatorial; P4 on C6 axial; C7 on C6 equatorial; O10 on C11 equatorial	13.05

COC[P@](C)[C@@]12CCCO[C@@H]1CCCS2

conformer	shape	relative energy (kJ/mol)
1	C1-O2-C3-P4 -176°; O2-C3-P4-C5 -60°; C3-P4-C6-C7 -172°; P4 on C6 axial; S15 on C6 equatorial; C12 on C11 axial; P4 on C6 equatorial; C7 on C6 axial; O10 on C11 equatorial	0.00
2	C1-O2-C3-P4 -177°; O2-C3-P4-C5 51°; C3-P4-C6-C7 -153°; P4 on C6 axial; S15 on C6 equatorial; C12 on C11 axial; P4 on C6 equatorial; C7 on C6 axial; O10 on C11 equatorial	0.04
3	C1-O2-C3-P4 73°; O2-C3-P4-C5 -163°; C3-P4-C6-C7 -66°; P4 on C6 axial; S15 on C6 equatorial; C12 on C11 axial; P4 on C6 equatorial; C7 on C6 axial; O10 on C11 equatorial	2.65
4	C1-O2-C3-P4 69°; O2-C3-P4-C5 175°; C3-P4-C6-C7 164°	3.85
5	C1-O2-C3-P4 -83°; O2-C3-P4-C5 -73°; C3-P4-C6-C7 -92°; P4 on C6 axial; S15 on C6 equatorial; C12 on C11 axial; P4 on C6 equatorial; C7 on C6 axial; O10 on C11 equatorial	4.40